## Bonds broken and formed (computed, isolated molecules, 298.15 K, bond dissociation enthalpies in kJ/mol, ±2 kJ/mol)

NCCC(=O)NCCl + water (O) → hydroxylamine (NO) + CCC(=O)NCCl; broken N-C in NCCC(=O)NCCl 371.3, O-H in water (O) 496.4; formed N-O in hydroxylamine (NO) 265.9, C-H in CCC(=O)NCCl 424.8; ΔH 867.7 - 690.7 = 177.0 kJ/mol